**Computed bonds broken and formed (gas phase, 298.15 K, bond dissociation enthalpies in kJ/mol, from a machine-learned potential, ±2 kJ/mol)**

C=CNC(C=C)CO + ClCl -> C=CNC(Cl)(C=C)CO + Cl; broken C-H in C=CNC(C=C)CO 343, Cl-Cl in ClCl 242; formed C-Cl in C=CNC(Cl)(C=C)CO 288, H-Cl in Cl 431; ΔH 585 - 719 = -134 kJ/mol